Calculated bonds broken and formed (gas phase, 298.15 K, bond dissociation enthalpies in kJ/mol, machine-learned potential, ±2 kJ/mol)

O=C(O)CC(O)CCO + OO (hydrogen peroxide) -> OCCC(O)O + O=C(O)CO
Broken: C-C in O=C(O)CC(O)CCO 349, O-O in OO (hydrogen peroxide) 210
Formed: C-O in OCCC(O)O 415, C-O in O=C(O)CO 379
ΔH = 559 - 794 = -235 kJ/mol

O=CCC(O)C[N+](=O)[O-] + ClCl (chlorine) -> O=[N+]([O-])CCl + O=CCC(O)Cl
Broken: C-C in O=CCC(O)C[N+](=O)[O-] 362, Cl-Cl in ClCl (chlorine) 242
Formed: C-Cl in O=[N+]([O-])CCl 323, C-Cl in O=CCC(O)Cl 345
ΔH = 604 - 668 = -64 kJ/mol

O=[N+]([O-])CC(O)CCO + OO (hydrogen peroxide) -> O (water) + O=[N+]([O-])CC(O)(O)CCO
Broken: H-C in O=[N+]([O-])CC(O)CCO 386, O-O in OO (hydrogen peroxide) 210
Formed: H-O in O (water) 496, C-O in O=[N+]([O-])CC(O)(O)CCO 410
ΔH = 596 - 906 = -310 kJ/mol

O=[N+]([O-])CC(O)CF + BrBr (bromine) -> FCBr + O=[N+]([O-])CC(O)Br
Broken: C-C in O=[N+]([O-])CC(O)CF 363, Br-Br in BrBr (bromine) 192
Formed: C-Br in FCBr 292, C-Br in O=[N+]([O-])CC(O)Br 275
ΔH = 555 - 567 = -12 kJ/mol

O=[N+]([O-])NCC(O)CF + C (methane) -> CCF + O=[N+]([O-])NCCO
Broken: C-C in O=[N+]([O-])NCC(O)CF 369, C-H in C (methane) 438
Formed: C-C in CCF 388, C-H in O=[N+]([O-])NCCO 397
ΔH = 807 - 785 = 22 kJ/mol